Tautomeric equilibria, calculated (gas phase, 298.15 K, ±0.4 kcal/mol)

| tautomer A | tautomer B | ΔH (A to B) (kcal/mol) | ΔG (A to B) (kcal/mol) |
| --- | --- | --- | --- |
| O=CCC=CCS | OC=CC=CCS | 4.1 | 4.3 |
| O=CCC=CC[N+](=O)[O-] | O=CCC=CC=[N+]([O-])O | 6.3 | 6.5 |
| O=CCC=CC[N+](=O)[O-] | [O-][N+](O)=CC=CC=CO | 8.9 | 9.8 |
| O=CCC=CC[N+](=O)[O-] | O=[N+]([O-])CC=CC=CO | 3.2 | 3.6 |
| O=[N+]([O-])CC=CCBr | [O-][N+](O)=CC=CCBr | 5.8 | 6.1 |
| O=[N+]([O-])CC=CCCO | [O-][N+](O)=CC=CCCO | 7.5 | 6.3 |
| O=[N+]([O-])CC=CCCl | [O-][N+](O)=CC=CCCl | 5.9 | 6.1 |
| O=[N+]([O-])CC=CCS | [O-][N+](O)=CC=CCS | 6.0 | 6.1 |
| C#CCC=NCC(=O)O | C#CCC=NC=C(O)O | 15.2 | 15.3 |
| C#CCC=NCC(C)=O | C#CCC=NC=C(C)O | 1.0 | 1.7 |
| C#CCC=NCC(C)=O | C#CCC=NCC(=C)O | 10.2 | 10.8 |
| C#CCC=NC[N+](=O)[O-] | C#CCC=NC=[N+]([O-])O | 7.5 | 8.2 |
| C#CCN=CCC(C)=O | C#CCN=CC=C(C)O | -3.6 | -2.4 |
| C#CCN=CCC(C)=O | C#CCNC=CC(C)=O | -3.8 | -4.3 |
| C#CCN=CCC(C)=O | C#CCN=CCC(=C)O | 9.8 | 10.8 |
| C#CCN=CCC(C)=O | C#CCNC=CC(=C)O | 9.8 | 10.6 |
| C#CCN=CCC(N)=O | C#CCNC=CC(N)=O | -4.0 | -3.8 |
| C#CCN=CCC(N)=O | C#CCN=CCC(=N)O | 12.2 | 12.5 |
| C#CCN=CCC(N)=O | C#CCN=CC=C(N)O | 6.2 | 7.0 |
| C#CCN=CCC(N)=O | C#CCNC=CC(=N)O | 10.9 | 11.3 |
| C#CCN=CCC=O | C#CCNC=CC=O | -5.7 | -6.1 |
| C#CCN=CCC=O | C#CCN=CC=CO | -4.5 | -3.3 |